Computed conformers (isolated molecules, atoms numbered as in the SMILES, hydrogens last, from a machine-learned potential, ±0.4 kJ/mol):

c1cnc2c(n1)CC[C@H]1CSCN[C@@H]21:

conformer	shape	relative energy (kJ/mol)
1	C8 on C9 axial; C4 on C14 equatorial	0.0
2	C8 on C9 equatorial; C4 on C14 axial	2.8
3	differs in other angles	13.5
4	differs in other angles	18.5
5	differs in other angles	27.7

C#C[C@H](CO)CC(C)C:

conformer	shape	relative energy (kJ/mol)
1	C2-C3-C4-O5 59°; C3-C4-O5-H14 -58°; C2-C3-C6-C7 -58°; C3-C6-C7-C8 -59°	0.0
2	C2-C3-C4-O5 -60°; C3-C4-O5-H14 59°; C2-C3-C6-C7 -55°; C3-C6-C7-C8 178°	1.1
3	C2-C3-C4-O5 56°; C3-C4-O5-H14 -56°; C2-C3-C6-C7 -84°; C3-C6-C7-C8 63°	5.7
4	C2-C3-C4-O5 175°; C3-C4-O5-H14 -73°; C2-C3-C6-C7 -61°; C3-C6-C7-C8 176°	6.1
5	C2-C3-C4-O5 56°; C3-C4-O5-H14 -56°; C2-C3-C6-C7 -78°; C3-C6-C7-C8 -62°	8.7

C#CC[C@H]1C=CCC[C@H]1C=C:

conformer	shape	relative energy (kJ/mol)
1	C2-C3-C4-C5 175°; C8-C9-C10-C11 -117°	0.0
2	C2-C3-C4-C5 64°; C8-C9-C10-C11 -114°	0.8
3	C2-C3-C4-C5 57°; C8-C9-C10-C11 -130°	4.0
4	C2-C3-C4-C5 -65°; C8-C9-C10-C11 -126°	6.0
5	C2-C3-C4-C5 -61°; C8-C9-C10-C11 8°	7.9

C#CC[C@H]1C=CCC[C@@H]1C=C:

conformer	shape	relative energy (kJ/mol)
1	C2-C3-C4-C5 63°; C8-C9-C10-C11 119°	0.0
2	C2-C3-C4-C5 -62°; C8-C9-C10-C11 121°	0.3
3	C2-C3-C4-C5 66°; C8-C9-C10-C11 -113°	4.6
4	C2-C3-C4-C5 172°; C8-C9-C10-C11 113°	5.2
5	C2-C3-C4-C5 -65°; C8-C9-C10-C11 -13°	5.7

CC(=O)OCNCC(C)(C)C:

conformer	shape	relative energy (kJ/mol)
1	C1-C2-O4-C5 180°; C2-O4-C5-N6 71°; O4-C5-N6-C7 58°; C5-N6-C7-C8 165°; N6-C7-C8-C9 59°	0.0
2	C1-C2-O4-C5 -179°; C2-O4-C5-N6 177°; O4-C5-N6-C7 -61°; C5-N6-C7-C8 -162°; N6-C7-C8-C9 64°	7.4
3	C1-C2-O4-C5 178°; C2-O4-C5-N6 176°; O4-C5-N6-C7 -63°; C5-N6-C7-C8 -166°; N6-C7-C8-C9 -59°	7.4
4	C1-C2-O4-C5 180°; C2-O4-C5-N6 -175°; O4-C5-N6-C7 66°; C5-N6-C7-C8 110°; N6-C7-C8-C9 -59°	11.4
5	C1-C2-O4-C5 178°; C2-O4-C5-N6 -70°; O4-C5-N6-C7 -157°; C5-N6-C7-C8 171°; N6-C7-C8-C9 178°	14.9

CC(C)(C)[C@H]1SC[C@H]2[C@@H](O)[C@@H](C(=O)Nc3ccn[nH]3)C[C@H]21:

conformer	shape	relative energy (kJ/mol)
1	C1-C2-C5-S6 180°; C8-C9-O10-H36 173°; C9-C11-C12-O13 -47°; C11-C12-N14-C15 178°; C12-N14-C15-C16 180°; hydrogen bond O10-H···O13 2.06 Å; hydrogen bond N19-H···O13 2.08 Å	0.0
2	C1-C2-C5-S6 178°; C8-C9-O10-H36 -72°; C9-C11-C12-O13 142°; C11-C12-N14-C15 -178°; C12-N14-C15-C16 -176°; hydrogen bond N14-H···O10 1.88 Å; hydrogen bond N19-H···O13 2.07 Å	6.4
3	C1-C2-C5-S6 -180°; C8-C9-O10-H36 -67°; C9-C11-C12-O13 -173°; C11-C12-N14-C15 179°; C12-N14-C15-C16 177°; hydrogen bond N14-H···O10 1.83 Å; hydrogen bond N19-H···O13 2.05 Å	7.9